Electron affinities of radicals, calculated (gas phase, 298.15 K, machine-learned potential, ±0.6 kcal/mol):

{"radical": "c1cc(CC2C[N]CC3CCCC32)[nH]n1", "anion": "c1cc(CC2C[N-]CC3CCCC32)[nH]n1", "electron_affinity_kcal_per_mol": 24.0}
{"radical": "C1=N[N]C(CC2CNCC3CCCC32)=C1", "anion": "c1cc(CC2CNCC3CCCC32)[n-]n1", "electron_affinity_kcal_per_mol": 68.7}